**Calculated interaction energies (gas phase, molecules kept rigid in the shapes that they have in contact, zero with the same shapes far apart, from a machine-learned potential, ±0.4 kJ/mol)**

**c1ccncc1 (pyridine) and c1ccc2[nH]ccc2c1 (indole), N···H**

distance (Å): interaction energy (kJ/mol)
- 1.59: -15.9
- 1.79: -32.5
- 1.99: -36.3
- 2.19: -34.3
- 2.39: -30.2
- 2.69: -23.5
- 2.99: -17.9
- 3.49: -11.4
- 3.99: -7.4
- 4.99: -3.6
- 5.99: -1.9
- 7.99: -0.8

**C#C[C@@H](N)CF and CC#N (acetonitrile), N···C**

- 2.81: -12.6
- 3.01: -20.7
- 3.21: -22.6
- 3.41: -21.5
- 3.61: -19.2
- 3.91: -15.4
- 4.21: -12.0
- 4.71: -7.9
- 5.21: -5.2
- 6.21: -2.5
- 7.21: -1.3
- 9.21: -0.5

**NC(=S)CC=O and COC (dimethyl ether), H···O**

- 1.49: -18.0
- 1.69: -36.8
- 1.89: -40.9
- 2.09: -38.6
- 2.29: -34.0
- 2.59: -26.6
- 2.89: -20.1
- 3.39: -12.6
- 3.89: -8.0
- 4.89: -3.6
- 5.89: -1.8
- 7.89: -0.6